# Conformers (calculated, gas phase, atoms numbered as in the SMILES, hydrogens last, from a machine-learned potential, ±0.1 kcal/mol)

## CC(=O)[C@@H]1[C@@H]2CCSC[C@@H]2NCCC[C@@H]1C(F)(F)[Si](C)(C)C

conformer	shape	energy above the lowest (kcal/mol)
1	C1-C2-C4-C5 -102°; C14-C15-C16-F17 -69°; C15-C16-Si19-C20 53°; C4 on C5 equatorial; N11 on C10 axial	0.00
2	C1-C2-C4-C5 -118°; C14-C15-C16-F17 -179°; C15-C16-Si19-C20 -87°; hydrogen bond N11-H···O3 1.91 Å	0.67
3	C1-C2-C4-C5 95°; C14-C15-C16-F17 54°; C15-C16-Si19-C20 -157°; C4 on C5 axial; N11 on C10 equatorial	1.25
4	C1-C2-C4-C5 -34°; C14-C15-C16-F17 -178°; C15-C16-Si19-C20 42°; C4 on C5 equatorial; N11 on C10 axial	1.82
5	C1-C2-C4-C5 -116°; C14-C15-C16-F17 50°; C15-C16-Si19-C20 -37°; C4 on C5 axial; N11 on C10 equatorial	2.33

## CC(=O)[C@@H]1[C@H]2CCSC[C@@H]2NCCC[C@@H]1C(F)(F)[Si](C)(C)C

conformer	shape	energy above the lowest (kcal/mol)
1	C1-C2-C4-C5 -176°; C14-C15-C16-F17 -62°; C15-C16-Si19-C20 51°; C4 on C5 equatorial; N11 on C10 equatorial	0.00
2	C1-C2-C4-C5 -179°; C14-C15-C16-F17 56°; C15-C16-Si19-C20 66°; C4 on C5 equatorial; N11 on C10 equatorial	1.26
3	C1-C2-C4-C5 -31°; C14-C15-C16-F17 59°; C15-C16-Si19-C20 -74°	1.29
4	C1-C2-C4-C5 170°; C14-C15-C16-F17 -56°; C15-C16-Si19-C20 50°; C4 on C5 equatorial; N11 on C10 equatorial	3.62
5	C1-C2-C4-C5 69°; C14-C15-C16-F17 48°; C15-C16-Si19-C20 -39°	3.73